Bonds broken and formed (calculated, gas phase, 298.15 K, bond dissociation enthalpies in kcal/mol, from a machine-learned potential, ±0.5 kcal/mol):

CN(C)c1coc(CN)n1 + hydrogen chloride, Cl → NCl + Cc1nc(N(C)C)co1: ΔH 24.9 kcal/mol
  broken: N-C in CN(C)c1coc(CN)n1 71.9, Cl-H in hydrogen chloride, Cl 103.0
  formed: N-Cl in NCl 61.3, C-H in Cc1nc(N(C)C)co1 88.7

CC(C)CN=CCC(N)=O + ammonia, N → methylamine, CN + CCCN=CCC(N)=O: ΔH 12.6 kcal/mol
  broken: C-C in CC(C)CN=CCC(N)=O 89.6, N-H in ammonia, N 107.2
  formed: C-N in methylamine, CN 84.2, C-H in CCCN=CCC(N)=O 100.0

CC(=O)NCCCCCC(C)(C)C + methane, C → CCCCCNC(C)=O + neopentane, CC(C)(C)C: ΔH 2.1 kcal/mol
  broken: C-C in CC(=O)NCCCCCC(C)(C)C 89.2, C-H in methane, C 104.7
  formed: C-C in CCCCCNC(C)=O 89.3, C-H in neopentane, CC(C)(C)C 102.5